**Enthalpies of homolysis, computed (gas phase, 298.15 K, machine-learned potential, ±3 kJ/mol)**

COc1ccc(C(=C=O)CB(O)O)cc1:

| bond | radicals formed | enthalpy of homolysis (kJ/mol) |
| --- | --- | --- |
| C-O | [CH3] (methyl radical) + [O]c1ccc(C(=C=O)CB(O)O)cc1 | 254 |
| C-C | COc1ccc([C]=C=O)cc1 + [CH2]B(O)O | 329 |
| C-H | COc1ccc(C(=C=O)[CH]B(O)O)cc1 + [H] (hydrogen atom) | 355 |
| C-B | [CH2]C(=C=O)c1ccc(OC)cc1 + O[B]O | 394 |
| C-H | [CH2]Oc1ccc(C(=C=O)CB(O)O)cc1 + [H] (hydrogen atom) | 408 |
| C-O | C[O] (methoxy radical) + O=C=C(CB(O)O)c1cc[c]cc1 | 427 |
| C-C | COc1cc[c]cc1 + O=C=[C]CB(O)O | 438 |
| C-H | COc1c[c]c(C(=C=O)CB(O)O)cc1 + [H] (hydrogen atom) | 470 |
| C-H | COc1[c]cc(C(=C=O)CB(O)O)cc1 + [H] (hydrogen atom) | 472 |
| O-H | COc1ccc(C(=C=O)CB([O])O)cc1 + [H] (hydrogen atom) | 479 |
| B-O | COc1ccc(C(=C=O)C[B]O)cc1 + [OH] (hydroxyl radical) | 629 |

COc1ccc(C(=C=O)CC2CCC2)cc1:

| bond | radicals formed | enthalpy of homolysis (kJ/mol) |
| --- | --- | --- |
| C-O | [CH3] (methyl radical) + [O]c1ccc(C(=C=O)CC2CCC2)cc1 | 250 |
| C-C | [CH2]C(=C=O)c1ccc(OC)cc1 + [CH]1CCC1 | 336 |
| C-C | COc1ccc([C]=C=O)cc1 + [CH2]C1CCC1 | 340 |
| C-H | COc1ccc(C(=C=O)[CH]C2CCC2)cc1 + [H] (hydrogen atom) | 372 |
| C-H | [CH2]Oc1ccc(C(=C=O)CC2CCC2)cc1 + [H] (hydrogen atom) | 407 |
| C-H | COc1ccc(C(=C=O)C[C]2CCC2)cc1 + [H] (hydrogen atom) | 411 |
| C-H | COc1ccc(C(=C=O)CC2C[CH]C2)cc1 + [H] (hydrogen atom) | 418 |
| C-H | COc1ccc(C(=C=O)CC2[CH]CC2)cc1 + [H] (hydrogen atom) | 420 |
| C-O | C[O] (methoxy radical) + O=C=C(CC1CCC1)c1cc[c]cc1 | 426 |
| C-C | COc1cc[c]cc1 + O=C=[C]CC1CCC1 | 442 |
| C-H | COc1c[c]c(C(=C=O)CC2CCC2)cc1 + [H] (hydrogen atom) | 469 |
| C-H | COc1[c]cc(C(=C=O)CC2CCC2)cc1 + [H] (hydrogen atom) | 471 |

COc1ccc(C(=C=O)CCC#N)cc1:

| bond | radicals formed | enthalpy of homolysis (kJ/mol) |
| --- | --- | --- |
| C-O | [CH3] (methyl radical) + N#CCCC(=C=O)c1ccc([O])cc1 | 256 |
| C-C | [CH2]C(=C=O)c1ccc(OC)cc1 + [CH2]C#N | 302 |
| C-C | COc1ccc([C]=C=O)cc1 + [CH2]CC#N | 345 |
| C-H | COc1ccc(C(=C=O)[CH]CC#N)cc1 + [H] (hydrogen atom) | 379 |
| C-H | COc1ccc(C(=C=O)C[CH]C#N)cc1 + [H] (hydrogen atom) | 391 |
| C-H | [CH2]Oc1ccc(C(=C=O)CCC#N)cc1 + [H] (hydrogen atom) | 409 |
| C-O | C[O] (methoxy radical) + N#CCCC(=C=O)c1cc[c]cc1 | 427 |
| C-C | COc1cc[c]cc1 + N#CCC[C]=C=O | 448 |
| C-H | COc1c[c]c(C(=C=O)CCC#N)cc1 + [H] (hydrogen atom) | 468 |
| C-H | COc1[c]cc(C(=C=O)CCC#N)cc1 + [H] (hydrogen atom) | 472 |
| C-C | [CH2]CC(=C=O)c1ccc(OC)cc1 + [C]#N | 506 |

COc1ccc(C(=C=O)Cc2cccs2)cc1:

| bond | radicals formed | enthalpy of homolysis (kJ/mol) |
| --- | --- | --- |
| C-O | [CH3] (methyl radical) + [O]c1ccc(C(=C=O)Cc2cccs2)cc1 | 253 |
| C-C | COc1ccc([C]=C=O)cc1 + [CH2]c1cccs1 | 281 |
| C-H | COc1ccc(C(=C=O)[CH]c2cccs2)cc1 + [H] (hydrogen atom) | 336 |
| C-C | [CH2]C(=C=O)c1ccc(OC)cc1 + [c]1cccs1 | 407 |
| C-H | [CH2]Oc1ccc(C(=C=O)Cc2cccs2)cc1 + [H] (hydrogen atom) | 408 |
| C-O | C[O] (methoxy radical) + O=C=C(Cc1cccs1)c1cc[c]cc1 | 426 |
| C-C | COc1cc[c]cc1 + O=C=[C]Cc1cccs1 | 449 |
| C-H | COc1c[c]c(C(=C=O)Cc2cccs2)cc1 + [H] (hydrogen atom) | 470 |
| C-H | COc1[c]cc(C(=C=O)Cc2cccs2)cc1 + [H] (hydrogen atom) | 471 |
| C-H | COc1ccc(C(=C=O)Cc2c[c]cs2)cc1 + [H] (hydrogen atom) | 482 |
| C-H | COc1ccc(C(=C=O)Cc2[c]ccs2)cc1 + [H] (hydrogen atom) | 482 |
| C-H | COc1ccc(C(=C=O)Cc2cc[c]s2)cc1 + [H] (hydrogen atom) | 492 |

COc1ccc(CC(=C=O)C(=O)O)cc1:

| bond | radicals formed | enthalpy of homolysis (kJ/mol) |
| --- | --- | --- |
| C-O | [CH3] (methyl radical) + [O]c1ccc(CC(=C=O)C(=O)O)cc1 | 271 |
| C-H | COc1ccc([CH]C(=C=O)C(=O)O)cc1 + [H] (hydrogen atom) | 348 |
| C-C | [CH2]c1ccc(OC)cc1 + O=C=[C]C(=O)O | 360 |
| C-C | COc1cc[c]cc1 + [CH2]C(=C=O)C(=O)O | 400 |
| C-H | [CH2]Oc1ccc(CC(=C=O)C(=O)O)cc1 + [H] (hydrogen atom) | 409 |
| C-C | COc1ccc(C[C]=C=O)cc1 + O=[C]O | 414 |
| C-O | C[O] (methoxy radical) + O=C=C(Cc1cc[c]cc1)C(=O)O | 427 |
| C-O | COc1ccc(CC([C]=O)=C=O)cc1 + [OH] (hydroxyl radical) | 452 |
| O-H | COc1ccc(CC(=C=O)C([O])=O)cc1 + [H] (hydrogen atom) | 464 |
| C-H | COc1c[c]c(CC(=C=O)C(=O)O)cc1 + [H] (hydrogen atom) | 470 |
| C-H | COc1[c]cc(CC(=C=O)C(=O)O)cc1 + [H] (hydrogen atom) | 471 |

COc1ccc(CC(=C=O)c2ccccc2)cc1:

| bond | radicals formed | enthalpy of homolysis (kJ/mol) |
| --- | --- | --- |
| C-O | [CH3] (methyl radical) + [O]c1ccc(CC(=C=O)c2ccccc2)cc1 | 269 |
| C-C | [CH2]c1ccc(OC)cc1 + O=C=[C]c1ccccc1 | 302 |
| C-H | COc1ccc([CH]C(=C=O)c2ccccc2)cc1 + [H] (hydrogen atom) | 344 |
| C-C | COc1cc[c]cc1 + [CH2]C(=C=O)c1ccccc1 | 392 |
| C-H | [CH2]Oc1ccc(CC(=C=O)c2ccccc2)cc1 + [H] (hydrogen atom) | 408 |
| C-O | C[O] (methoxy radical) + O=C=C(Cc1cc[c]cc1)c1ccccc1 | 426 |
| C-C | COc1ccc(C[C]=C=O)cc1 + [c]1ccccc1 (phenyl radical) | 445 |
| C-H | COc1c[c]c(CC(=C=O)c2ccccc2)cc1 + [H] (hydrogen atom) | 470 |
| C-H | COc1[c]cc(CC(=C=O)c2ccccc2)cc1 + [H] (hydrogen atom) | 470 |
| C-H | COc1ccc(CC(=C=O)c2[c]cccc2)cc1 + [H] (hydrogen atom) | 470 |
| C-H | COc1ccc(CC(=C=O)c2c[c]ccc2)cc1 + [H] (hydrogen atom) | 471 |
| C-H | COc1ccc(CC(=C=O)c2cc[c]cc2)cc1 + [H] (hydrogen atom) | 474 |

COc1ccc(CC=C=O)cc1:

| bond | radicals formed | enthalpy of homolysis (kJ/mol) |
| --- | --- | --- |
| C-O | [CH3] (methyl radical) + [O]c1ccc(CC=C=O)cc1 | 268 |
| C-C | [CH2]c1ccc(OC)cc1 + [CH]=C=O | 331 |
| C-H | COc1ccc([CH]C=C=O)cc1 + [H] (hydrogen atom) | 334 |
| C-C | COc1cc[c]cc1 + [CH2]C=C=O | 384 |
| C-H | [CH2]Oc1ccc(CC=C=O)cc1 + [H] (hydrogen atom) | 408 |
| C-H | COc1ccc(C[C]=C=O)cc1 + [H] (hydrogen atom) | 424 |
| C-O | C[O] (methoxy radical) + O=C=CCc1cc[c]cc1 | 426 |
| C-H | COc1c[c]c(CC=C=O)cc1 + [H] (hydrogen atom) | 470 |
| C-H | COc1[c]cc(CC=C=O)cc1 + [H] (hydrogen atom) | 470 |

CP(C)CC(=C=O)c1ccc(C(F)(F)F)cc1:

| bond | radicals formed | enthalpy of homolysis (kJ/mol) |
| --- | --- | --- |
| C-P | C[P]C + [CH2]C(=C=O)c1ccc(C(F)(F)F)cc1 | 267 |
| C-P | [CH3] (methyl radical) + C[P]CC(=C=O)c1ccc(C(F)(F)F)cc1 | 312 |
| C-C | [CH2]P(C)C + O=C=[C]c1ccc(C(F)(F)F)cc1 | 341 |
| C-H | CP(C)[CH]C(=C=O)c1ccc(C(F)(F)F)cc1 + [H] (hydrogen atom) | 368 |
| C-H | [CH2]P(C)CC(=C=O)c1ccc(C(F)(F)F)cc1 + [H] (hydrogen atom) | 409 |
| C-C | CP(C)C[C]=C=O + FC(F)(F)c1cc[c]cc1 | 434 |
| C-C | CP(C)CC(=C=O)c1cc[c]cc1 + F[C](F)F | 467 |
| C-H | CP(C)CC(=C=O)c1[c]cc(C(F)(F)F)cc1 + [H] (hydrogen atom) | 473 |
| C-H | CP(C)CC(=C=O)c1c[c]c(C(F)(F)F)cc1 + [H] (hydrogen atom) | 477 |
| C-F | CP(C)CC(=C=O)c1ccc([C](F)F)cc1 + [F] (fluorine atom) | 496 |